# Calculated electron affinities of radicals (gas phase, 298.15 K, machine-learned potential, ±0.6 kcal/mol)

| radical | anion | electron affinity (kcal/mol) |
| --- | --- | --- |
| CS[CH]C(=O)c1cccc(O)c1 | CS[CH-]C(=O)c1cccc(O)c1 | 48.0 |
| CSCC(=O)c1cccc([O])c1 | CSCC(=O)c1cccc([O-])c1 | 61.6 |
| [O]C(=O)CC=Cc1cccc(S)c1 | O=C([O-])CC=Cc1cccc(S)c1 | 88.4 |
| O=C(O)[CH]C=Cc1cccc(S)c1 | O=C(O)[CH-]C=Cc1cccc(S)c1 | 50.0 |
| O=C(O)CC=Cc1cccc([S])c1 | O=C(O)CC=Cc1cccc([S-])c1 | 59.4 |